A distorted molecule: computed positions (bohr) and forces (hartree/bohr, ±0.00018); atoms in the order of the SMILES, hydrogens last

# CC(=O)/C(C)=C\C(C)(C)C

Energy above the relaxed shape: 0.1382 hartree

26
positions, forces
C 0.121 -4.158 4.178 -0.0635 -0.0051 -0.0618
C 0.716 -1.436 3.103 -0.1361 -0.1176 -0.0150
O 2.764 -0.819 3.238 0.1279 0.0707 0.0027
C -1.605 -0.340 1.696 0.0618 -0.0039 0.0830
C -3.728 -0.141 3.577 -0.0348 -0.0089 -0.0192
C -1.178 1.170 -0.219 -0.0960 0.0175 -0.0537
C 0.547 1.161 -2.384 0.0567 0.0518 0.0177
C 2.208 -1.155 -2.757 -0.0317 -0.0143 -0.0231
C -0.726 1.984 -4.894 0.1291 0.0725 0.0343
C 2.362 3.387 -1.513 0.1171 -0.0474 0.0058
H 1.690 -5.248 4.549 0.0417 -0.0130 0.0138
H -0.865 -5.358 2.447 0.0183 0.0332 0.0407
H -1.207 -4.260 5.719 -0.0044 0.0029 0.0050
H -3.365 0.552 5.530 0.0042 -0.0018 -0.0194
H -4.884 -1.908 3.728 0.0180 0.0075 0.0017
H -5.017 1.033 2.496 -0.0098 0.0139 0.0134
H -3.023 2.296 -0.751 0.0333 -0.0135 0.0107
H 3.332 -1.620 -1.094 -0.0076 -0.0044 -0.0017
H 3.601 -0.686 -4.315 -0.0212 -0.0141 0.0125
H 0.617 -2.675 -3.269 0.0486 0.0189 0.0068
H -1.445 3.850 -4.460 -0.0200 -0.0040 -0.0118
H -1.692 0.519 -5.481 -0.0641 -0.0611 -0.0405
H 1.114 2.374 -6.184 -0.0481 -0.0116 0.0207
H 1.786 5.174 -0.939 -0.0276 0.0329 -0.0046
H 4.258 3.603 -2.875 -0.0553 -0.0012 0.0224
H 3.591 2.849 0.361 -0.0366 -0.0001 -0.0404